Calculated positions (Å), relaxed positions (Å), forces (eV/Å, ±0.009) and work on the way back, half of force times distance (eV), a distorted molecule. Atoms in the order of the SMILES, hydrogens last

O=C(/C=C(\O)C1CCC1)Cc1ccc(Cl)cc1

| atom | x (Å) | y (Å) | z (Å) | x0 (Å) | y0 (Å) | z0 (Å) | Fx (eV/Å) | Fy (eV/Å) | Fz (eV/Å) | work (eV) |
| --- | --- | --- | --- | --- | --- | --- | --- | --- | --- | --- |
| O1 | -1.49 | 2.07 | 1.47 | -1.54 | 2.10 | 1.43 | -0.32 | -3.54 | -2.22 | 0.00 |
| C2 | -1.51 | 0.97 | 0.71 | -1.53 | 1.10 | 0.71 | -2.45 | 3.71 | 3.12 | 0.27 |
| C3 | -0.50 | 0.69 | -0.18 | -0.42 | 0.78 | -0.16 | 4.15 | 2.31 | -0.54 | 0.26 |
| C4 | 0.65 | 1.58 | -0.22 | 0.67 | 1.60 | -0.21 | -2.29 | -1.02 | 0.38 | -0.03 |
| O5 | 0.73 | 2.66 | 0.55 | 0.77 | 2.70 | 0.52 | 4.41 | -0.90 | -3.07 | 0.12 |
| C6 | 1.80 | 1.37 | -1.08 | 1.86 | 1.33 | -1.06 | 1.84 | -2.00 | -2.40 | 0.07 |
| C7 | 2.57 | 2.45 | -2.11 | 2.36 | 2.46 | -1.99 | -10.72 | 4.11 | 1.85 | 1.26 |
| C8 | 3.73 | 1.94 | -1.71 | 3.81 | 2.05 | -1.65 | 7.70 | 3.77 | 4.31 | 0.64 |
| C9 | 3.20 | 1.28 | -0.50 | 3.26 | 1.36 | -0.39 | -0.38 | 4.69 | 4.16 | 0.41 |
| C10 | -2.76 | 0.07 | 0.70 | -2.73 | 0.17 | 0.71 | -1.75 | 4.14 | -2.49 | 0.17 |
| C11 | -2.38 | -1.29 | 0.76 | -2.35 | -1.28 | 0.81 | 1.69 | -4.33 | 3.15 | 0.08 |
| C12 | -1.74 | -1.85 | 1.96 | -1.75 | -1.77 | 1.97 | -2.94 | 8.79 | -0.96 | 0.36 |
| C13 | -1.31 | -3.04 | 2.14 | -1.37 | -3.10 | 2.08 | -0.32 | -7.21 | -5.00 | 0.38 |
| C14 | -1.57 | -3.97 | 1.06 | -1.60 | -3.96 | 1.00 | -0.35 | 1.52 | -1.49 | 0.06 |
| Cl15 | -1.02 | -5.67 | 1.08 | -1.13 | -5.62 | 1.13 | -0.57 | 1.62 | 0.06 | 0.07 |
| C16 | -2.21 | -3.39 | -0.20 | -2.20 | -3.50 | -0.16 | 5.74 | -17.27 | 4.79 | 1.07 |
| C17 | -2.52 | -2.26 | -0.23 | -2.57 | -2.16 | -0.25 | -5.59 | 17.20 | -3.43 | 1.03 |
| H18 | -0.45 | -0.16 | -0.80 | -0.44 | -0.11 | -0.76 | -0.18 | -0.72 | -0.48 | -0.03 |
| H19 | -0.08 | 2.72 | 0.94 | -0.08 | 2.75 | 1.04 | -4.60 | 0.47 | 2.82 | 0.15 |
| H20 | 1.83 | 0.37 | -1.64 | 1.71 | 0.41 | -1.61 | -1.18 | 1.33 | 0.51 | 0.11 |
| H21 | 2.09 | 2.43 | -3.05 | 2.04 | 2.42 | -3.03 | 0.29 | 0.02 | -1.33 | -0.02 |
| H22 | 2.21 | 3.45 | -1.56 | 2.11 | 3.44 | -1.57 | 1.22 | -1.69 | -1.38 | -0.05 |
| H23 | 4.52 | 2.88 | -1.56 | 4.54 | 2.84 | -1.51 | -1.36 | -2.68 | -0.06 | 0.04 |
| H24 | 4.16 | 1.36 | -2.36 | 4.19 | 1.32 | -2.37 | 2.54 | -3.63 | -3.62 | 0.13 |
| H25 | 3.36 | 1.98 | 0.50 | 3.25 | 2.03 | 0.47 | -0.69 | -0.95 | -2.51 | 0.05 |
| H26 | 3.48 | 0.43 | -0.04 | 3.68 | 0.40 | -0.09 | 1.22 | -3.37 | 0.40 | 0.16 |
| H27 | -3.55 | 0.50 | 1.38 | -3.37 | 0.47 | 1.54 | 1.13 | -0.81 | 0.02 | 0.12 |
| H28 | -3.30 | 0.34 | -0.36 | -3.28 | 0.34 | -0.22 | 1.37 | -0.87 | 2.04 | 0.16 |
| H29 | -1.61 | -1.15 | 2.81 | -1.58 | -1.10 | 2.80 | -0.08 | -0.21 | -0.58 | 0.00 |
| H30 | -0.85 | -3.43 | 2.92 | -0.91 | -3.48 | 2.97 | 1.90 | -1.14 | 3.61 | 0.06 |
| H31 | -2.48 | -4.13 | -0.90 | -2.37 | -4.18 | -0.98 | 0.02 | -0.72 | -1.19 | 0.07 |
| H32 | -2.99 | -1.85 | -1.21 | -3.04 | -1.80 | -1.16 | 0.55 | -0.64 | 1.54 | 0.01 |

Sum of the work: 7.17 eV. Energy above the relaxed shape: 6.84 eV